Computed tautomeric equilibria (isolated molecules, 298.15 K, ±0.4 kcal/mol)

{"tautomer_a": "C#CCOC=CO", "tautomer_b": "C#CCOCC=O", "delta_h_a_to_b_kcal_per_mol": -5.1, "delta_g_a_to_b_kcal_per_mol": -4.9}
{"tautomer_a": "CC(C)(C=O)CC(=N)O", "tautomer_b": "CC(C)(C=O)CC(N)=O", "delta_h_a_to_b_kcal_per_mol": -13.2, "delta_g_a_to_b_kcal_per_mol": -13.3}
{"tautomer_a": "CC(C)(C=O)C=C(N)O", "tautomer_b": "CC(C)(C=O)CC(N)=O", "delta_h_a_to_b_kcal_per_mol": -21.7, "delta_g_a_to_b_kcal_per_mol": -22.3}
{"tautomer_a": "CCC=C(S)OC", "tautomer_b": "CCCC(=S)OC", "delta_h_a_to_b_kcal_per_mol": -14.4, "delta_g_a_to_b_kcal_per_mol": -13.5}
{"tautomer_a": "OC(O)=C1CCSCC1", "tautomer_b": "O=C(O)C1CCSCC1", "delta_h_a_to_b_kcal_per_mol": -25.2, "delta_g_a_to_b_kcal_per_mol": -24.6}
{"tautomer_a": "O=CC1=CCC(=S)C=C1", "tautomer_b": "O=Cc1ccc(S)cc1", "delta_h_a_to_b_kcal_per_mol": -24.8, "delta_g_a_to_b_kcal_per_mol": -24.7}
{"tautomer_a": "O=CC1C=CC(=S)C=C1", "tautomer_b": "O=Cc1ccc(S)cc1", "delta_h_a_to_b_kcal_per_mol": -28.1, "delta_g_a_to_b_kcal_per_mol": -27.9}
{"tautomer_a": "OC=C1C=CC(=S)C=C1", "tautomer_b": "O=Cc1ccc(S)cc1", "delta_h_a_to_b_kcal_per_mol": -21.1, "delta_g_a_to_b_kcal_per_mol": -21.6}
{"tautomer_a": "CC(=CO)CS", "tautomer_b": "CC(C=O)CS", "delta_h_a_to_b_kcal_per_mol": -7.2, "delta_g_a_to_b_kcal_per_mol": -6.4}